## Conformers of C=CO[C@H](/C=C\c1cccs1)C(F)(F)F (computed, gas phase, atoms numbered as in the SMILES, hydrogens last, machine-learned potential, ±0.004 eV)

conformer: shape | energy above the lowest (eV)
1: C1-C2-O3-C4 2°; C2-O3-C4-C5 -81°; O3-C4-C5-C6 131°; C5-C6-C7-C8 39°; O3-C4-C12-F13 -178° | 0.000
2: C1-C2-O3-C4 1°; C2-O3-C4-C5 -80°; O3-C4-C5-C6 135°; C5-C6-C7-C8 -161°; O3-C4-C12-F13 62° | 0.018
3: C1-C2-O3-C4 173°; C2-O3-C4-C5 -73°; O3-C4-C5-C6 128°; C5-C6-C7-C8 40°; O3-C4-C12-F13 62° | 0.087